Conformers, computed (gas phase, atoms numbered as in the SMILES, hydrogens last, machine-learned potential, ±0.1 kcal/mol)

**CS(=O)(=O)CC[C@H](Cl)c1ccc(F)cc1**

conformer	shape	relative energy (kcal/mol)
1	C1-S2-C5-C6 174°; S2-C5-C6-C7 72°; C5-C6-C7-Cl8 180°; C6-C7-C9-C10 -111°	0.00
2	C1-S2-C5-C6 63°; S2-C5-C6-C7 70°; C5-C6-C7-Cl8 -180°; C6-C7-C9-C10 -109°	0.46
3	C1-S2-C5-C6 180°; S2-C5-C6-C7 -78°; C5-C6-C7-Cl8 -63°; C6-C7-C9-C10 -104°	0.51
4	C1-S2-C5-C6 96°; S2-C5-C6-C7 -63°; C5-C6-C7-Cl8 -58°; C6-C7-C9-C10 -108°	0.98
5	C1-S2-C5-C6 -178°; S2-C5-C6-C7 -176°; C5-C6-C7-Cl8 -60°; C6-C7-C9-C10 -119°	1.22

**CCc1ccc(Cc2ccccc2)cn1**

conformer	shape	relative energy (kcal/mol)
1	C1-C2-C3-C4 -108°; C5-C6-C7-C8 -52°; C6-C7-C8-C9 -64°	0.00
2	C1-C2-C3-C4 109°; C5-C6-C7-C8 -47°; C6-C7-C8-C9 -60°	0.01
3	C1-C2-C3-C4 105°; C5-C6-C7-C8 -51°; C6-C7-C8-C9 -67°	0.02
4	C1-C2-C3-C4 -106°; C5-C6-C7-C8 -6°; C6-C7-C8-C9 -83°	0.34
5	C1-C2-C3-C4 -109°; C5-C6-C7-C8 118°; C6-C7-C8-C9 115°	0.49